## Calculated proton affinities (gas phase, 298.15 K, ±2 kJ/mol)

### NCc1cccc(NC(=O)CC2CC2)c1

ion formed: atom | proton affinity (kJ/mol)
- [NH3+]Cc1cccc(NC(=O)CC2CC2)c1: N | 948.8
- NCc1cccc(NC(=[OH+])CC2CC2)c1: O | 920.8

### NCc1cccc(NC(=O)CF)c1

- [NH3+]Cc1cccc(NC(=O)CF)c1: N | 933.4
- NCc1cccc(NC(=[OH+])CF)c1: O | 868.4

### NCc1cccc(NC(=O)CS)c1

- [NH3+]Cc1cccc(NC(=O)CS)c1: N | 939.1
- NCc1cccc(NC(=[OH+])CS)c1: O | 905.5

### NCc1cccc(NC(=O)Cc2ccccc2)c1

- [NH3+]Cc1cccc(NC(=O)Cc2ccccc2)c1: N | 948.2
- NCc1cccc(NC(=[OH+])Cc2ccccc2)c1: O | 919.6

### Nc1cccc(NC(=O)CC(=O)O)c1

- Nc1cccc(NC(=[OH+])CC(=O)O)c1: O | 905.2
- [NH3+]c1cccc(NC(=O)CC(=O)O)c1: N | 901.7

### Nc1cccc(NC(=O)CC(F)(F)F)c1

- [NH3+]c1cccc(NC(=O)CC(F)(F)F)c1: N | 885.7
- Nc1cccc(NC(=[OH+])CC(F)(F)F)c1: O | 882.2

### Nc1cccc(NC(=O)CC2CC2)c1

- Nc1cccc(NC(=[OH+])CC2CC2)c1: O | 916.6
- [NH3+]c1cccc(NC(=O)CC2CC2)c1: N | 903.1

### Nc1cccc(NC(=O)CC=O)c1

- [NH3+]c1cccc(NC(=O)CC=O)c1: N | 900.2
- Nc1cccc(NC(=[OH+])CC=O)c1: O | 899.2